Computed enthalpies of isomers (isolated molecules, 298.15 K)

C11H17N3O (±0.03 eV)

isomer,enthalpy above the lowest of these (eV)
CO/C(Cc1ccncc1)=N/CN(C)C,1.472
CN(C)CC(=O)N(C)Cc1ccncc1,0.830
CO/C(CCN)=N/Cc1ccc(N)cc1,0.827
CN(C)CC(=O)NCc1ccc(N)cc1,0.132
CN(C)CNC(=O)Cc1ccc(N)cc1,0.055
CN(CCN)C(=O)Cc1ccc(N)cc1,0.000

C19H23NO4 (±0.015 eV)

isomer,enthalpy above the lowest of these (eV)
C=CC[C@@H]1[C@@H](C=C)CNC[C@H]1OC(=O)c1ccc(C(=O)OC)cc1,0.090
C=CC[C@@H]1[C@@H](OC(=O)c2ccc(C(=O)OC)cc2)CNC[C@@H]1C=C,0.053
C=CC[C@@H]1[C@H](C=C)CNC[C@@H]1OC(=O)c1ccc(C(=O)OC)cc1,0.020
C=CC[C@H]1[C@@H](OC(=O)c2ccc(C(=O)OC)cc2)CNC[C@@H]1C=C,0.000

C9H8BF3O2 (±0.011 eV)

isomer,enthalpy above the lowest of these (eV)
OB(O)/C=C\c1cccc(C(F)(F)F)c1,0.117
OB(O)/C=C/c1cccc(C(F)(F)F)c1,0.000